# Enthalpies of isomers, calculated (gas phase, 298.15 K)

## C20H27NO2S (±0.3 kcal/mol)

| isomer | relative enthalpy (kcal/mol) |
| --- | --- |
| CC(=O)c1ccc(/N=C/[C@@H]2C[C@H]3[C@H](CO2)SC[C@@H]3C(C)(C)C)cc1 | 0.0 |
| CC(=O)c1ccc(/N=C/[C@@H]2C[C@H]3[C@@H](CO2)SC[C@@H]3C(C)(C)C)cc1 | 1.3 |
| CC(=O)c1ccc(/N=C/[C@@H]2C[C@@H]3[C@H](CO2)SC[C@@H]3C(C)(C)C)cc1 | 1.4 |
| CC(=O)c1ccc(/N=C\[C@@H]2C[C@@H]3[C@H](C(C)(C)C)CS[C@@H]3CO2)cc1 | 4.0 |

## C13H13F (±0.6 kcal/mol)

| isomer | relative enthalpy (kcal/mol) |
| --- | --- |
| Fc1ccc(C2=C[C@@H]3CC[C@H]2C3)cc1 | 0.0 |
| C=C(/C=C/C1CC1)c1ccc(F)cc1 | 27.5 |

## C10H19N (±0.2 kcal/mol)

| isomer | relative enthalpy (kcal/mol) |
| --- | --- |
| C1CNCC[C@@H]2CCC[C@H]2C1 | 0.0 |
| C1CNCC[C@@H]2CCC[C@@H]2C1 | 1.8 |

## C5H7NO3S (±0.2 kcal/mol)

| isomer | relative enthalpy (kcal/mol) |
| --- | --- |
| CS(=O)(=O)[C@@H]1O[C@H]1CC#N | 0.0 |
| CS(=O)(=O)[C@@H]1O[C@@H]1CC#N | 1.1 |

## C8H11Cl (±0.4 kcal/mol)

| isomer | relative enthalpy (kcal/mol) |
| --- | --- |
| CC[C@H]1C=C[C@@H](Cl)C=C1 | 0.0 |
| C=C(/C=C/C1CC1)CCl | 26.6 |
| C=C(C)[C@@H](Cl)CC#CC | 28.3 |
| C=CCCC=C=CCCl | 35.7 |

## C5H10ClNO2 (±0.19 kcal/mol)

| isomer | relative enthalpy (kcal/mol) |
| --- | --- |
| COC/C(=N\CCl)OC | 0.0 |
| COC/C(=N/CCl)OC | 3.1 |